Bonds broken and formed (calculated, gas phase, 298.15 K, bond dissociation enthalpies in kJ/mol, ±2 kJ/mol):

CC(CCC(N)=O)C(C)(C)C + C (methane) -> CCC(C)C(C)(C)C + CC(N)=O (acetamide): ΔH 16.6 kJ/mol
  broken: C-C in CC(CCC(N)=O)C(C)(C)C 357.5, C-H in C (methane) 438.0
  formed: C-C in CCC(C)C(C)(C)C 366.7, C-H in CC(N)=O (acetamide) 412.2

CC(CCC(N)=O)S(C)(=O)=O + [H][H] (hydrogen) -> CC(C)S(C)(=O)=O + CC(N)=O (acetamide): ΔH -30.8 kJ/mol
  broken: C-C in CC(CCC(N)=O)S(C)(=O)=O 368.6, H-H in [H][H] (hydrogen) 435.4
  formed: C-H in CC(C)S(C)(=O)=O 422.6, C-H in CC(N)=O (acetamide) 412.2